Computed conformers (gas phase, atoms numbered as in the SMILES, hydrogens last, machine-learned potential, ±0.4 kJ/mol):

O=C(C[C@H]1NCCCC[C@@H]1Br)c1cnncn1:

| conformer | shape | energy above the lowest (kJ/mol) |
| --- | --- | --- |
| 1 | O1-C2-C3-C4 -2°; C2-C3-C4-N5 72°; O1-C2-C12-C13 -2° | 0.0 |
| 2 | O1-C2-C3-C4 -82°; C2-C3-C4-N5 69°; O1-C2-C12-C13 9°; hydrogen bond N5-H···O1 2.28 Å | 0.6 |
| 3 | O1-C2-C3-C4 -85°; C2-C3-C4-N5 -57°; O1-C2-C12-C13 -4°; hydrogen bond N5-H···N17 2.23 Å | 2.2 |
| 4 | O1-C2-C3-C4 72°; C2-C3-C4-N5 54°; O1-C2-C12-C13 -6° | 3.8 |
| 5 | O1-C2-C3-C4 -81°; C2-C3-C4-N5 69°; O1-C2-C12-C13 0°; hydrogen bond N5-H···O1 2.22 Å | 6.1 |

O=C(CC1NCCN1)[C@H]1CC[C@H]2CNCO[C@H]21:

| conformer | shape | energy above the lowest (kJ/mol) |
| --- | --- | --- |
| 1 | O1-C2-C3-C4 63°; C2-C3-C4-N5 62°; O1-C2-C9-C10 115°; C11 on C12 axial; C9 on C17 equatorial; hydrogen bond N5-H···O16 2.21 Å | 0.0 |
| 2 | O1-C2-C3-C4 3°; C2-C3-C4-N5 -66°; O1-C2-C9-C10 160°; C11 on C12 axial; C9 on C17 equatorial | 6.7 |
| 3 | O1-C2-C3-C4 -83°; C2-C3-C4-N5 174°; O1-C2-C9-C10 -155°; C11 on C12 axial; C9 on C17 equatorial | 9.0 |
| 4 | O1-C2-C3-C4 9°; C2-C3-C4-N5 63°; O1-C2-C9-C10 10° | 9.8 |
| 5 | O1-C2-C3-C4 7°; C2-C3-C4-N5 175°; O1-C2-C9-C10 7° | 10.9 |

O=C(CC1NCCN1)[C@H]1CC[C@H]2CNCO[C@@H]21:

| conformer | shape | energy above the lowest (kJ/mol) |
| --- | --- | --- |
| 1 | O1-C2-C3-C4 -5°; C2-C3-C4-N5 -63°; O1-C2-C9-C10 -17°; C11 on C12 equatorial; C9 on C17 equatorial | 0.0 |
| 2 | O1-C2-C3-C4 -98°; C2-C3-C4-N5 -68°; O1-C2-C9-C10 -63°; C11 on C12 equatorial; C9 on C17 equatorial; hydrogen bond N5-H···O16 2.09 Å | 3.7 |
| 3 | O1-C2-C3-C4 -63°; C2-C3-C4-N5 -20°; O1-C2-C9-C10 -5°; C11 on C12 equatorial; C9 on C17 equatorial | 9.1 |
| 4 | O1-C2-C3-C4 -102°; C2-C3-C4-N5 48°; O1-C2-C9-C10 -53°; C11 on C12 equatorial; C9 on C17 equatorial; hydrogen bond N8-H···O16 2.08 Å | 11.9 |
| 5 | O1-C2-C3-C4 48°; C2-C3-C4-N5 -169°; O1-C2-C9-C10 -101°; C11 on C12 equatorial; C9 on C17 equatorial | 13.7 |

O=C(CC1NCCN1)[C@H]1CC[C@@H]2CNCO[C@H]21:

| conformer | shape | energy above the lowest (kJ/mol) |
| --- | --- | --- |
| 1 | O1-C2-C3-C4 -5°; C2-C3-C4-N5 67°; O1-C2-C9-C10 -26°; C11 on C12 equatorial; C9 on C17 equatorial | 0.0 |
| 2 | O1-C2-C3-C4 -27°; C2-C3-C4-N5 61°; O1-C2-C9-C10 -25°; C11 on C12 equatorial; C9 on C17 equatorial; hydrogen bond N5-H···O1 2.12 Å | 1.4 |
| 3 | O1-C2-C3-C4 72°; C2-C3-C4-N5 63°; O1-C2-C9-C10 -17°; C11 on C12 equatorial; C9 on C17 equatorial | 5.8 |
| 4 | O1-C2-C3-C4 64°; C2-C3-C4-N5 61°; O1-C2-C9-C10 -16°; C11 on C12 equatorial; C9 on C17 equatorial | 6.0 |